## Calculated vibrations (isolated molecules, harmonic)

### C=C[C@@H]1C[C@@H](C#N)CO1, C7H9NO

Frequencies (harmonic, cm-1): 26, 86, 148, 180, 242, 291, 356, 427, 524, 542, 608, 646, 673, 843, 876, 951, 954, 997, 1004, 1016, 1055, 1074, 1105, 1126, 1178, 1230, 1252, 1291, 1303, 1314, 1341, 1349, 1371, 1398, 1474, 1498, 1522, 1702, 2292, 2998, 3019, 3081, 3099, 3141, 3143, 3148, 3164, 3244
Zero-point energy: 391 kJ/mol
Entropy at 298.15 K (vibrations below 60 cm^-1 counted as 60): 383.4 J/(mol K)
Rotational constants (GHz): 4.041, 0.915, 0.817

### C=C[C@@H]1C[C@H](C#N)CO1, C7H9NO

Frequencies (harmonic, cm-1): 42, 80, 108, 157, 261, 294, 341, 415, 523, 531, 533, 661, 682, 860, 902, 924, 950, 984, 1007, 1015, 1045, 1090, 1104, 1134, 1187, 1204, 1262, 1271, 1310, 1315, 1338, 1354, 1374, 1407, 1470, 1496, 1536, 1698, 2295, 3018, 3032, 3063, 3077, 3116, 3141, 3148, 3162, 3244
Zero-point energy: 390 kJ/mol
Entropy at 298.15 K (vibrations below 60 cm^-1 counted as 60): 387.8 J/(mol K)
Rotational constants (GHz): 4.511, 0.881, 0.787

### CC(=O)C[C@@H](O)CC(=O)N=[N+]=[N-], C6H9N3O3

Frequencies (harmonic, cm-1): 31, 45, 61, 82, 111, 126, 137, 184, 222, 268, 321, 371, 437, 474, 494, 515, 550, 578, 601, 627, 769, 825, 843, 904, 931, 967, 993, 1065, 1089, 1102, 1144, 1195, 1208, 1227, 1254, 1297, 1356, 1377, 1399, 1410, 1443, 1461, 1468, 1474, 1486, 1760, 1764, 2213, 3025, 3036, 3046, 3057, 3093, 3101, 3117, 3166, 3772
Zero-point energy: 419 kJ/mol
Entropy at 298.15 K (vibrations below 60 cm^-1 counted as 60): 475.2 J/(mol K)
Rotational constants (GHz): 2.098, 0.402, 0.354

### CN(C)[C@@H]1CCC[C@@H]1C=[N+]=[N-], C8H15N3

Frequencies (harmonic, cm-1): 29, 80, 108, 134, 184, 189, 236, 256, 280, 335, 374, 398, 426, 464, 526, 544, 588, 644, 704, 822, 845, 869, 920, 932, 966, 1018, 1041, 1069, 1087, 1097, 1114, 1140, 1165, 1187, 1196, 1219, 1250, 1255, 1286, 1300, 1315, 1324, 1346, 1349, 1367, 1391, 1406, 1442, 1473, 1492, 1497, 1502, 1502, 1511, 1519, 1521, 2115, 2892, 2936, 2943, 3028, 3053, 3058, 3070, 3084, 3088, 3096, 3105, 3122, 3130, 3140, 3240
Zero-point energy: 600 kJ/mol
Entropy at 298.15 K (vibrations below 60 cm^-1 counted as 60): 437.3 J/(mol K)
Rotational constants (GHz): 1.753, 0.791, 0.640

### CN(C)[C@@H]1CCC[C@H]1C=[N+]=[N-], C8H15N3

Frequencies (harmonic, cm-1): 30, 49, 91, 159, 192, 218, 253, 271, 291, 333, 354, 394, 426, 486, 517, 525, 541, 564, 640, 844, 879, 884, 935, 940, 975, 1016, 1058, 1066, 1071, 1099, 1114, 1129, 1164, 1194, 1201, 1203, 1247, 1262, 1271, 1296, 1309, 1321, 1334, 1351, 1362, 1388, 1442, 1448, 1473, 1492, 1497, 1498, 1499, 1510, 1515, 1518, 2116, 2885, 2934, 2942, 3034, 3040, 3051, 3074, 3087, 3089, 3103, 3107, 3114, 3137, 3139, 3224
Zero-point energy: 599 kJ/mol
Entropy at 298.15 K (vibrations below 60 cm^-1 counted as 60): 439.4 J/(mol K)
Rotational constants (GHz): 1.375, 0.913, 0.586

### Cc1cccc(C(=O)COC(F)(F)F)c1CN, C11H12F3NO2

Frequencies (harmonic, cm-1): 31, 34, 41, 83, 87, 117, 134, 184, 186, 198, 224, 271, 296, 322, 349, 373, 418, 439, 444, 485, 509, 527, 552, 578, 610, 627, 648, 680, 698, 767, 795, 819, 855, 868, 891, 923, 991, 1004, 1012, 1039, 1058, 1067, 1105, 1118, 1138, 1186, 1192, 1199, 1228, 1237, 1282, 1300, 1314, 1317, 1332, 1349, 1386, 1415, 1426, 1481, 1491, 1496, 1501, 1519, 1532, 1632, 1640, 1661, 1739, 3037, 3038, 3084, 3089, 3107, 3134, 3145, 3176, 3192, 3208, 3493, 3578
Zero-point energy: 585 kJ/mol
Entropy at 298.15 K (vibrations below 60 cm^-1 counted as 60): 532.3 J/(mol K)
Rotational constants (GHz): 0.740, 0.316, 0.282